## Conformers, calculated (isolated molecules, atoms numbered as in the SMILES, hydrogens last, machine-learned potential, ±0.004 eV)

### C[Si](C)(C)NC(=O)NCCO

conformer,shape,relative energy (eV)
1,C1-Si2-N5-C6 64°; Si2-N5-C6-O7 -3°; N5-C6-N8-C9 175°; C6-N8-C9-C10 75°; N8-C9-C10-O11 -79°; hydrogen bond O11-H···O7 1.85 Å,0.000
2,C1-Si2-N5-C6 179°; Si2-N5-C6-O7 0°; N5-C6-N8-C9 -169°; C6-N8-C9-C10 81°; N8-C9-C10-O11 61°,0.038
3,C1-Si2-N5-C6 179°; Si2-N5-C6-O7 -1°; N5-C6-N8-C9 -170°; C6-N8-C9-C10 -165°; N8-C9-C10-O11 -59°,0.061
4,C1-Si2-N5-C6 61°; Si2-N5-C6-O7 -1°; N5-C6-N8-C9 -168°; C6-N8-C9-C10 87°; N8-C9-C10-O11 59°,0.070
5,C1-Si2-N5-C6 61°; Si2-N5-C6-O7 0°; N5-C6-N8-C9 -176°; C6-N8-C9-C10 76°; N8-C9-C10-O11 60°,0.074

### C[Si](C)(C)NC(=O)NCN

conformer,shape,relative energy (eV)
1,C1-Si2-N5-C6 179°; Si2-N5-C6-O7 2°; N5-C6-N8-C9 -172°; C6-N8-C9-N10 66°; N8-C9-N10-H24 -61°,0.000
2,C1-Si2-N5-C6 60°; Si2-N5-C6-O7 1°; N5-C6-N8-C9 -26°; C6-N8-C9-N10 75°; N8-C9-N10-H24 -177°; hydrogen bond N5-H···N10 2.12 Å,0.026
3,C1-Si2-N5-C6 67°; Si2-N5-C6-O7 154°; N5-C6-N8-C9 -173°; C6-N8-C9-N10 65°; N8-C9-N10-H24 60°,0.083
4,C1-Si2-N5-C6 61°; Si2-N5-C6-O7 0°; N5-C6-N8-C9 170°; C6-N8-C9-N10 173°; N8-C9-N10-H24 164°,0.100

### C[Si](C)(C)NC(=O)NCl

conformer,shape,relative energy (eV)
1,C1-Si2-N5-C6 61°; Si2-N5-C6-O7 -1°; N5-C6-N8-Cl9 28°,0.000
2,C1-Si2-N5-C6 -179°; Si2-N5-C6-O7 -1°; N5-C6-N8-Cl9 168°,0.142
3,C1-Si2-N5-C6 -20°; Si2-N5-C6-O7 150°; N5-C6-N8-Cl9 -48°,0.217
4,C1-Si2-N5-C6 69°; Si2-N5-C6-O7 153°; N5-C6-N8-Cl9 -172°,0.221

### C[Si](C)(C)NC(=O)NOc1ccccc1

conformer,shape,relative energy (eV)
1,C1-Si2-N5-C6 -62°; Si2-N5-C6-O7 1°; N5-C6-N8-O9 -26°; C6-N8-O9-C10 116°; N8-O9-C10-C11 177°,0.000
2,C1-Si2-N5-C6 179°; Si2-N5-C6-O7 2°; N5-C6-N8-O9 -25°; C6-N8-O9-C10 115°; N8-O9-C10-C11 -8°,0.001
3,C1-Si2-N5-C6 180°; Si2-N5-C6-O7 0°; N5-C6-N8-O9 25°; C6-N8-O9-C10 -119°; N8-O9-C10-C11 -179°,0.001
4,C1-Si2-N5-C6 62°; Si2-N5-C6-O7 0°; N5-C6-N8-O9 -25°; C6-N8-O9-C10 117°; N8-O9-C10-C11 172°,0.001
5,C1-Si2-N5-C6 176°; Si2-N5-C6-O7 4°; N5-C6-N8-O9 26°; C6-N8-O9-C10 74°; N8-O9-C10-C11 -3°,0.045

### C[Si](C)(C)NC(=O)N[N+](=O)[O-]

conformer,shape,relative energy (eV)
1,C1-Si2-N5-C6 61°; Si2-N5-C6-O7 0°; N5-C6-N8-N9 0°; C6-N8-N9-O10 0°; hydrogen bond N5-H···O10 1.93 Å,0.000
2,C1-Si2-N5-C6 60°; Si2-N5-C6-O7 1°; N5-C6-N8-N9 180°; C6-N8-N9-O10 50°,0.301

### C[Si](C)(C)NC(=O)N[SiH3]

conformer,shape,relative energy (eV)
1,C1-Si2-N5-C6 62°; Si2-N5-C6-O7 -1°; N5-C6-N8-Si9 -179°,0.000
2,C1-Si2-N5-C6 -62°; Si2-N5-C6-O7 1°; N5-C6-N8-Si9 18°,0.090
3,C1-Si2-N5-C6 -179°; Si2-N5-C6-O7 164°; N5-C6-N8-Si9 -179°,0.102